Conformers, computed (isolated molecules, atoms numbered as in the SMILES, hydrogens last, from a machine-learned potential, ±0.4 kJ/mol)

C#CSc1sc2ccc(NC)cc2c1C#N

conformer,shape,energy above the lowest (kJ/mol)
1,C2-S3-C4-S5 -1°; C8-C9-N10-C11 -167°,0.00
2,C2-S3-C4-S5 -1°; C8-C9-N10-C11 19°,3.38
3,C2-S3-C4-S5 -91°; C8-C9-N10-C11 -168°,5.43
4,C2-S3-C4-S5 95°; C8-C9-N10-C11 -168°,5.52

C#Cc1[nH]c(Br)nc1C#COCOC

conformer,shape,energy above the lowest (kJ/mol)
1,C10-O11-C12-O13 66°; O11-C12-O13-C14 66°,0.00
2,C10-O11-C12-O13 -65°; O11-C12-O13-C14 -66°,0.21
3,C10-O11-C12-O13 -94°; O11-C12-O13-C14 72°,1.45
4,C10-O11-C12-O13 175°; O11-C12-O13-C14 -70°,3.90
5,C10-O11-C12-O13 72°; O11-C12-O13-C14 -169°,15.69